A distorted molecule: calculated positions (Å) and forces (eV/Å, ±0.009); atoms in the order of the SMILES, hydrogens last

## O=[N+]([O-])COCC1CCC1

Energy above the relaxed shape: 10.133 eV

atom x y z Fx Fy Fz
O1 1.693 1.294 2.344 -1.782 0.328 -0.456
N2 0.642 1.947 2.591 3.067 0.023 0.317
O3 0.618 2.703 3.535 -0.983 0.552 0.487
C4 -0.722 1.762 1.500 -2.610 8.691 11.200
O5 -0.265 1.186 0.622 2.138 -10.579 -9.991
C6 -0.433 -0.410 0.863 4.669 1.531 0.123
C7 0.161 -0.955 -0.440 -18.353 -7.841 9.842
C8 -0.819 -0.882 -1.812 -16.636 1.263 14.739
C9 0.129 -1.111 -2.528 16.980 -10.019 -4.074
C10 1.138 -0.817 -1.190 12.944 0.065 -9.886
H11 -1.223 1.396 2.423 -1.101 -0.293 -1.378
H12 -0.880 2.817 1.228 -0.463 0.028 0.885
H13 0.258 -0.482 1.784 -0.769 -0.114 -1.473
H14 -1.396 -0.828 1.202 -0.139 1.024 -0.993
H15 -0.114 -2.149 -0.117 0.961 2.238 -0.912
H16 -1.283 0.081 -1.814 -0.247 0.746 -0.395
H17 -1.683 -1.658 -1.703 1.093 1.381 -0.503
H18 0.444 -0.484 -3.117 2.535 5.925 -7.283
H19 0.527 -2.193 -2.811 -1.500 2.108 0.362
H20 2.062 -1.470 -1.181 -0.878 0.387 0.545
H21 1.518 0.122 -0.958 1.073 2.556 -1.155